# Isomers (computed, isolated molecules, 298.15 K)

## C13H12N4 (±0.7 kcal/mol)

isomer,relative enthalpy (kcal/mol)
CN(c1ccc2ncccc2c1)c1c[nH]cn1,0.0
CN(c1cc[nH]c1)c1ccc2cncnc2c1,6.9
CC(C)c1nnc2cnc3ccccc3c2n1,7.0
CN(c1ccc2c[nH]nc2c1)c1ccccn1,13.9
c1ccc2cc(CCn3ncnn3)ccc2c1,16.3

## C7H11NO3 (±0.2 kcal/mol)

isomer,relative enthalpy (kcal/mol)
COC(=O)[C@@H]1N[C@H]1CC(C)=O,0.0
COC(=O)[C@@H]1N[C@@H]1CC(C)=O,1.2

## C10H20FNO2 (±0.2 kcal/mol)

isomer,relative enthalpy (kcal/mol)
CC(C)(C)[C@@H]1O[C@@H](F)[C@@H](CN)[C@H]1CO,0.0
CC(C)(C)[C@@H]1O[C@@H](F)[C@H](CN)[C@H]1CO,1.4
CC(C)(C)[C@@H]1O[C@@H](F)[C@@H](CN)[C@@H]1CO,4.0
CC(C)(C)[C@@H]1O[C@@H](F)[C@H](CN)[C@@H]1CO,6.8

## C7H7N3O2 (±0.2 kcal/mol)

isomer,relative enthalpy (kcal/mol)
O=[N+]([O-])[C@@H]1N[C@H]1c1ccncc1,0.0
O=[N+]([O-])[C@@H]1N[C@@H]1c1ccncc1,3.4